Calculated effects of one substituent (isolated molecules, 298.15 K, from a machine-learned potential, ±2 kJ/mol):

Bond dissociation enthalpy:

substituent: molecule | product | bond dissociation enthalpy (kJ/mol)
dimethylamino: CN(C)c1ccc(C=O)nc1 | CN(C)c1c[c]c(C=O)nc1 + [H] | 478.4
tert-butyl: CC(C)(C)c1ccc(C=O)nc1 | CC(C)(C)c1c[c]c(C=O)nc1 + [H] | 479.6
amino: Nc1ccc(C=O)nc1 | Nc1c[c]c(C=O)nc1 + [H] | 480.0
aminomethyl: NCc1ccc(C=O)nc1 | NCc1c[c]c(C=O)nc1 + [H] | 480.0
methylthio: CSc1ccc(C=O)nc1 | CSc1c[c]c(C=O)nc1 + [H] | 480.3
methyl: Cc1ccc(C=O)nc1 | Cc1c[c]c(C=O)nc1 + [H] | 480.5
acetamido: CC(=O)Nc1ccc(C=O)nc1 | CC(=O)Nc1c[c]c(C=O)nc1 + [H] | 480.8
phenyl: O=Cc1ccc(-c2ccccc2)cn1 | O=Cc1[c]cc(-c2ccccc2)cn1 + [H] | 481.0
acetoxy: CC(=O)Oc1ccc(C=O)nc1 | CC(=O)Oc1c[c]c(C=O)nc1 + [H] | 481.3
H: 2-formylpyridine, O=Cc1ccccn1 | O=Cc1[c]cccn1 + [H] | 481.6
mercapto: O=Cc1ccc(S)cn1 | O=Cc1[c]cc(S)cn1 + [H] | 481.7
fluoro: O=Cc1ccc(F)cn1 | O=Cc1[c]cc(F)cn1 + [H] | 481.8
acetyl: CC(=O)c1ccc(C=O)nc1 | CC(=O)c1c[c]c(C=O)nc1 + [H] | 482.1
ethynyl: C#Cc1ccc(C=O)nc1 | C#Cc1c[c]c(C=O)nc1 + [H] | 482.2
carbamoyl: NC(=O)c1ccc(C=O)nc1 | NC(=O)c1c[c]c(C=O)nc1 + [H] | 482.8
methoxycarbonyl: COC(=O)c1ccc(C=O)nc1 | COC(=O)c1c[c]c(C=O)nc1 + [H] | 483.0
formyl: O=Cc1ccc(C=O)nc1 | O=Cc1c[c]c(C=O)nc1 + [H] | 483.0
carboxy: O=Cc1ccc(C(=O)O)cn1 | O=Cc1[c]cc(C(=O)O)cn1 + [H] | 483.5
methylsulfonyl: CS(=O)(=O)c1ccc(C=O)nc1 | CS(=O)(=O)c1c[c]c(C=O)nc1 + [H] | 484.0
nitro: O=Cc1ccc([N+](=O)[O-])cn1 | O=Cc1[c]cc([N+](=O)[O-])cn1 + [H] | 484.9

substituent: molecule, product, bond dissociation enthalpy (kJ/mol)
dimethylamino: CN(C)C(C)(C)Cc1ccccc1, CN(C)C(C)(C)[CH]c1ccccc1 + [H], 369.7
acetyl: CC(=O)C(C)(C)Cc1ccccc1, CC(=O)C(C)(C)[CH]c1ccccc1 + [H], 370.9
methoxy: COC(C)(C)Cc1ccccc1, COC(C)(C)[CH]c1ccccc1 + [H], 371.1
carbamoyl: CC(C)(Cc1ccccc1)C(N)=O, CC(C)([CH]c1ccccc1)C(N)=O + [H], 373.1
carboxy: CC(C)(Cc1ccccc1)C(=O)O, CC(C)([CH]c1ccccc1)C(=O)O + [H], 376.1
acetoxy: CC(=O)OC(C)(C)Cc1ccccc1, CC(=O)OC(C)(C)[CH]c1ccccc1 + [H], 377.4
benzyl: CC(C)(Cc1ccccc1)Cc1ccccc1, CC(C)([CH]c1ccccc1)Cc1ccccc1 + [H], 378.4
isopropyl: CC(C)C(C)(C)Cc1ccccc1, CC(C)C(C)(C)[CH]c1ccccc1 + [H], 378.5
methylthio: CSC(C)(C)Cc1ccccc1, CSC(C)(C)[CH]c1ccccc1 + [H], 379.2
vinyl: C=CC(C)(C)Cc1ccccc1, C=CC(C)(C)[CH]c1ccccc1 + [H], 379.3
ethynyl: C#CC(C)(C)Cc1ccccc1, C#CC(C)(C)[CH]c1ccccc1 + [H], 379.7
hydroxy: CC(C)(O)Cc1ccccc1, CC(C)(O)[CH]c1ccccc1 + [H], 381.2
amino: CC(C)(N)Cc1ccccc1, CC(C)(N)[CH]c1ccccc1 + [H], 381.4
cyclopropyl: CC(C)(Cc1ccccc1)C1CC1, CC(C)([CH]c1ccccc1)C1CC1 + [H], 381.7
ethyl: CCC(C)(C)Cc1ccccc1, CCC(C)(C)[CH]c1ccccc1 + [H], 382.0
nitro: CC(C)(Cc1ccccc1)[N+](=O)[O-], CC(C)([CH]c1ccccc1)[N+](=O)[O-] + [H], 382.1
hydroxymethyl: CC(C)(CO)Cc1ccccc1, CC(C)([CH]c1ccccc1)CO + [H], 383.5
trifluoromethyl: CC(C)(Cc1ccccc1)C(F)(F)F, CC(C)([CH]c1ccccc1)C(F)(F)F + [H], 385.2
acetamido: CC(=O)NC(C)(C)Cc1ccccc1, CC(=O)NC(C)(C)[CH]c1ccccc1 + [H], 385.4
mercapto: CC(C)(S)Cc1ccccc1, CC(C)(S)[CH]c1ccccc1 + [H], 389.1

Deprotonation enthalpy:

substituent: molecule, product, deprotonation enthalpy (kJ/mol)
acetoxy: CC(=O)OC(=O)CBr, CC(=O)OC(=O)[CH-]Br, 1438.1
hydroxymethyl: O=C(CO)CBr, O=C([CH-]Br)CO, 1449.7
2-hydroxyethyl: O=C(CBr)CCO, O=C([CH-]Br)CCO, 1452.4
mercapto: O=C(S)CBr, O=C(S)[CH-]Br, 1460.2
phenoxy: O=C(CBr)Oc1ccccc1, O=C([CH-]Br)Oc1ccccc1, 1468.5
H: O=CCBr, O=C[CH-]Br, 1476.9
aminomethyl: NCC(=O)CBr, NCC(=O)[CH-]Br, 1478.1
benzyl: O=C(CBr)Cc1ccccc1, O=C([CH-]Br)Cc1ccccc1, 1478.8
allyl: C=CCC(=O)CBr, C=CCC(=O)[CH-]Br, 1483.4
methoxy: COC(=O)CBr, COC(=O)[CH-]Br, 1511.3